Distorted molecules, computed positions (Å), relaxed positions (Å), forces (eV/Å, ±0.009) and work on the way back, half of force times distance (eV). Atoms in the order of the SMILES, hydrogens last

**Fc1ccc(CC[C@H](Br)c2cccs2)cc1**

atom,x (Å),y (Å),z (Å),x0 (Å),y0 (Å),z0 (Å),Fx (eV/Å),Fy (eV/Å),Fz (eV/Å),work (eV)
F1,-0.73,4.72,1.09,-0.73,4.72,1.09,0.01,0.00,0.00,0.00
C2,-0.27,3.46,1.10,-0.27,3.46,1.10,-0.02,-0.01,0.04,0.00
C3,0.23,2.93,-0.08,0.23,2.93,-0.08,0.01,-0.01,-0.02,0.00
C4,0.71,1.62,-0.06,0.71,1.62,-0.06,-0.01,0.01,0.02,0.00
C5,0.69,0.86,1.11,0.69,0.86,1.11,0.01,-0.01,0.00,0.00
C6,1.18,-0.56,1.12,1.18,-0.56,1.12,0.01,0.01,-0.01,0.00
C7,0.06,-1.59,1.35,0.06,-1.59,1.35,-0.02,-0.01,-0.05,0.00
C8,-1.02,-1.49,0.29,-1.02,-1.49,0.29,-0.04,0.08,-0.04,0.00
Br9,-2.46,-2.75,0.76,-2.46,-2.75,0.76,0.01,-0.01,0.00,0.00
C10,-0.56,-1.74,-1.10,-0.56,-1.74,-1.10,-0.26,0.24,0.42,0.00
C11,-0.81,-0.97,-2.20,-0.81,-0.97,-2.20,-0.39,0.45,0.39,0.00
C12,-0.20,-1.46,-3.38,-0.20,-1.46,-3.38,-1.77,2.66,-0.08,0.00
C13,0.46,-2.55,-3.08,0.51,-2.61,-3.15,4.06,-4.77,-3.62,0.37
S14,0.44,-3.09,-1.51,0.44,-3.09,-1.51,-0.29,0.05,1.05,0.00
C15,0.18,1.44,2.27,0.18,1.44,2.27,0.01,0.00,0.02,0.00
C16,-0.30,2.74,2.28,-0.30,2.74,2.28,0.00,0.00,-0.05,0.00
H17,0.25,3.53,-0.97,0.25,3.53,-0.97,0.00,0.00,0.00,0.00
H18,1.10,1.18,-0.97,1.10,1.18,-0.97,0.00,0.00,-0.01,0.00
H19,1.93,-0.69,1.90,1.93,-0.69,1.90,0.00,0.00,0.00,0.00
H20,1.68,-0.78,0.17,1.68,-0.78,0.17,0.00,0.00,0.01,0.00
H21,-0.40,-1.43,2.32,-0.40,-1.43,2.32,0.00,0.00,0.03,0.00
H22,0.48,-2.59,1.35,0.48,-2.59,1.35,0.00,0.00,0.01,0.00
H23,-1.51,-0.52,0.32,-1.51,-0.52,0.32,0.00,-0.01,0.02,0.00
H24,-1.42,-0.08,-2.16,-1.42,-0.08,-2.16,0.00,-0.01,0.06,0.00
H25,-0.28,-1.00,-4.35,-0.28,-1.00,-4.35,0.08,-0.13,0.03,0.00
H26,1.07,-3.19,-3.86,1.07,-3.19,-3.86,-1.39,1.45,1.77,0.00
H27,0.16,0.87,3.19,0.16,0.87,3.19,0.00,0.01,-0.01,0.00
H28,-0.70,3.20,3.17,-0.70,3.20,3.17,0.00,0.00,0.01,0.00

Sum of the work: 0.37 eV. Energy above the relaxed shape: 0.40 eV

**C/N=C(\CCF)c1ccc(C)cc1**

atom,x (Å),y (Å),z (Å),x0 (Å),y0 (Å),z0 (Å),Fx (eV/Å),Fy (eV/Å),Fz (eV/Å),work (eV)
C1,2.67,-2.55,-0.14,2.67,-2.57,-0.14,0.45,-1.26,-1.04,0.01
N2,1.51,-1.88,0.30,1.50,-1.85,0.34,-1.10,1.31,0.26,0.03
C3,1.23,-0.73,-0.21,1.21,-0.71,-0.17,-2.19,-0.05,1.98,0.06
C4,1.97,-0.05,-1.24,2.02,-0.05,-1.27,2.88,-0.01,-1.88,0.10
C5,1.45,-0.35,-2.64,1.42,-0.37,-2.62,-1.14,-1.04,0.54,0.03
F6,2.21,0.24,-3.62,2.18,0.24,-3.61,-0.02,-0.01,0.20,0.00
C7,0.01,0.00,0.34,0.00,-0.01,0.34,0.02,-0.55,-0.04,0.00
C8,-0.43,1.25,-0.15,-0.42,1.21,-0.18,1.30,-1.28,-0.64,0.04
C9,-1.58,1.83,0.31,-1.57,1.83,0.31,0.32,0.85,-0.49,0.00
C10,-2.32,1.25,1.30,-2.33,1.26,1.32,-1.20,-0.54,1.79,0.02
C11,-3.55,1.94,1.85,-3.56,1.93,1.86,-0.66,-0.21,-1.00,0.00
C12,-1.94,0.03,1.87,-1.90,0.03,1.83,4.20,1.20,-4.51,0.17
C13,-0.76,-0.61,1.34,-0.77,-0.60,1.35,-1.21,0.18,1.18,0.01
H14,3.57,-2.08,0.21,3.58,-2.11,0.23,0.66,0.39,0.38,0.00
H15,2.74,-2.59,-1.23,2.73,-2.62,-1.23,0.07,-0.12,0.02,0.00
H16,2.67,-3.58,0.22,2.63,-3.59,0.24,-0.02,0.08,0.01,0.00
H17,3.02,-0.43,-1.23,3.05,-0.40,-1.24,-0.72,0.59,0.01,0.00
H18,2.01,1.03,-1.13,2.04,1.03,-1.13,-0.04,0.11,0.27,0.00
H19,0.41,-0.02,-2.71,0.40,0.01,-2.71,0.18,0.31,-0.32,0.00
H20,1.40,-1.45,-2.79,1.42,-1.44,-2.81,0.38,0.52,-0.15,0.01
H21,0.14,1.71,-0.96,0.13,1.70,-0.97,-0.21,0.12,0.23,0.00
H22,-1.86,2.79,-0.11,-1.88,2.78,-0.11,-0.24,0.08,0.03,0.00
H23,-3.47,2.19,2.89,-3.43,2.18,2.91,0.34,0.17,0.69,0.01
H24,-4.44,1.28,1.78,-4.43,1.27,1.77,0.32,0.21,-0.11,0.00
H25,-3.77,2.86,1.30,-3.77,2.84,1.31,0.03,-0.17,0.11,0.00
H26,-2.47,-0.42,2.58,-2.48,-0.45,2.62,-2.20,-1.72,2.94,0.10
H27,-0.44,-1.59,1.76,-0.44,-1.55,1.75,-0.22,0.81,-0.45,0.02

Sum of the work: 0.64 eV. Energy above the relaxed shape: 0.60 eV

**CCc1cccc(P(C)(C)=O)c1**

atom,x (Å),y (Å),z (Å),x0 (Å),y0 (Å),z0 (Å),Fx (eV/Å),Fy (eV/Å),Fz (eV/Å),work (eV)
C1,3.36,-0.04,-1.78,3.36,-0.04,-1.78,0.04,-0.01,-0.01,0.00
C2,3.12,-0.34,-0.31,3.12,-0.34,-0.31,0.03,-0.03,0.02,0.00
C3,1.68,-0.68,-0.04,1.68,-0.68,-0.04,0.09,0.02,-0.01,0.00
C4,1.25,-2.00,0.01,1.25,-2.00,0.01,0.04,0.03,-0.01,0.00
C5,-0.09,-2.31,0.20,-0.09,-2.31,0.20,0.01,0.11,0.01,0.00
C6,-1.02,-1.30,0.36,-1.02,-1.30,0.36,-0.25,0.19,0.04,0.00
C7,-0.61,0.04,0.32,-0.61,0.04,0.32,0.12,1.51,0.00,0.00
P8,-1.66,1.58,0.51,-1.74,1.43,0.52,-10.24,-19.37,1.31,1.87
C9,-2.57,1.14,2.09,-2.57,1.14,2.09,0.79,1.02,-0.59,0.00
C10,-3.01,1.18,-0.73,-3.01,1.18,-0.73,0.95,1.04,0.39,0.00
O11,-1.06,2.74,0.43,-1.06,2.74,0.43,8.23,15.73,-1.05,0.00
C12,0.74,0.33,0.12,0.74,0.33,0.12,0.06,-0.33,-0.03,0.00
H13,2.76,0.80,-2.10,2.76,0.80,-2.10,-0.01,0.01,-0.01,0.00
H14,4.41,0.20,-1.97,4.41,0.20,-1.97,-0.01,0.00,0.00,0.00
H15,3.10,-0.90,-2.40,3.10,-0.90,-2.40,0.00,0.00,0.00,0.00
H16,3.41,0.52,0.30,3.41,0.52,0.30,0.00,-0.01,-0.01,0.00
H17,3.76,-1.18,0.01,3.76,-1.18,0.01,-0.01,0.02,-0.01,0.00
H18,1.97,-2.80,-0.11,1.97,-2.80,-0.11,0.02,-0.01,0.00,0.00
H19,-0.41,-3.35,0.23,-0.41,-3.35,0.23,-0.01,-0.02,0.00,0.00
H20,-2.07,-1.54,0.51,-2.07,-1.54,0.51,0.01,0.01,0.00,0.00
H21,-1.84,1.21,2.89,-1.84,1.21,2.89,-0.09,-0.01,0.18,0.00
H22,-3.04,0.16,2.12,-3.04,0.16,2.12,0.20,0.07,-0.37,0.00
H23,-3.33,1.91,2.23,-3.33,1.91,2.23,-0.08,-0.01,0.16,0.00
H24,-3.46,0.19,-0.66,-3.46,0.19,-0.66,0.28,0.03,0.29,0.00
H25,-2.56,1.29,-1.71,-2.56,1.29,-1.71,-0.13,-0.01,-0.18,0.00
H26,-3.79,1.93,-0.61,-3.79,1.93,-0.61,-0.12,0.00,-0.12,0.00
H27,1.04,1.38,0.10,1.04,1.38,0.10,0.10,-0.02,-0.01,0.00

Sum of the work: 1.87 eV. Energy above the relaxed shape: 1.67 eV

**COC(=O)C=C=CCc1ccc(Cl)cc1**

atom,x (Å),y (Å),z (Å),x0 (Å),y0 (Å),z0 (Å),Fx (eV/Å),Fy (eV/Å),Fz (eV/Å),work (eV)
C1,3.18,1.69,3.42,3.20,1.67,3.43,2.84,0.31,0.47,0.03
O2,2.49,2.42,2.43,2.47,2.44,2.46,-0.23,1.09,-0.15,0.01
C3,1.85,1.70,1.52,1.82,1.71,1.54,-0.86,0.95,-0.29,0.01
O4,1.84,0.51,1.52,1.83,0.50,1.53,0.01,-1.27,-0.26,0.01
C5,1.06,2.58,0.55,1.11,2.59,0.59,2.02,0.44,2.59,0.10
C6,0.44,2.06,-0.43,0.49,2.06,-0.44,-0.62,-0.61,-1.66,-0.01
C7,-0.16,1.47,-1.42,-0.13,1.45,-1.41,1.70,0.02,-1.57,0.02
C8,-1.51,0.95,-1.28,-1.53,0.90,-1.28,-2.08,-1.77,0.17,0.07
C9,-1.55,-0.60,-1.24,-1.52,-0.61,-1.26,1.17,0.29,0.74,0.01
C10,-0.69,-1.31,-0.35,-0.67,-1.30,-0.39,-0.52,0.44,-1.12,0.02
C11,-0.69,-2.70,-0.37,-0.68,-2.69,-0.35,1.25,-0.28,1.72,0.02
C12,-1.56,-3.40,-1.19,-1.54,-3.39,-1.18,0.08,0.00,-0.05,0.00
Cl13,-1.56,-5.11,-1.16,-1.55,-5.12,-1.14,0.02,-0.41,0.05,0.00
C14,-2.40,-2.74,-2.06,-2.39,-2.73,-2.06,0.47,1.21,0.24,0.01
C15,-2.35,-1.33,-2.10,-2.37,-1.34,-2.09,-1.16,0.07,-0.66,0.01
H16,3.67,2.43,4.15,3.66,2.40,4.09,-0.88,-1.06,-1.43,0.06
H17,3.99,1.06,2.93,3.95,1.07,2.93,-0.87,0.78,0.65,0.02
H18,2.55,1.03,3.96,2.52,1.02,3.98,-0.77,-0.52,0.38,0.02
H19,1.12,3.64,0.76,1.13,3.65,0.77,-0.13,0.19,-0.12,0.00
H20,0.42,1.28,-2.38,0.40,1.28,-2.34,-0.92,0.33,1.47,0.04
H21,-2.16,1.23,-2.12,-2.14,1.25,-2.11,0.19,0.25,0.04,0.00
H22,-2.00,1.30,-0.36,-1.97,1.28,-0.36,0.31,0.06,-0.32,0.00
H23,0.04,-0.77,0.27,0.01,-0.76,0.25,-0.34,-0.20,-0.09,0.01
H24,0.00,-3.24,0.33,-0.03,-3.23,0.32,-0.95,0.53,-1.04,0.02
H25,-3.05,-3.27,-2.71,-3.05,-3.29,-2.71,-0.46,-0.44,-0.44,0.00
H26,-3.04,-0.82,-2.81,-3.03,-0.81,-2.77,0.74,-0.39,0.66,0.01

Sum of the work: 0.50 eV. Energy above the relaxed shape: 0.52 eV